**Reaction energies, calculated (gas phase, 298.15 K, ±0.8 kcal/mol)**

{"reaction": "Cc1ccc(C#CCCc2ccccc2)cc1 + hydrogen, [H][H] -> Cc1ccc(C=CCCc2ccccc2)cc1", "type": "hydrogenation of the C#C bond to C=C", "heat_of_reaction_kcal_per_mol": -38.7, "gibbs_energy_of_reaction_kcal_per_mol": -29.7}
{"reaction": "CCC1CCCC(C#N)C1 + chlorine, ClCl -> N#CC1CCCC(CCCl)C1 + hydrogen chloride, Cl", "type": "chlorination of a saturated carbon", "heat_of_reaction_kcal_per_mol": -29.0, "gibbs_energy_of_reaction_kcal_per_mol": -28.2}
{"reaction": "NCc1ncc(-c2ccccc2)cn1 + chlorine, ClCl -> NCc1ncc(-c2ccccc2Cl)cn1 + hydrogen chloride, Cl", "type": "chlorination of the aromatic ring", "heat_of_reaction_kcal_per_mol": -27.8, "gibbs_energy_of_reaction_kcal_per_mol": -27.3}
{"reaction": "CC(C)(C)c1ccc2cc(Cl)oc2c1 + chlorine, ClCl -> CC(C)(C)c1ccc2c(Cl)c(Cl)oc2c1 + hydrogen chloride, Cl", "type": "chlorination of the aromatic ring", "heat_of_reaction_kcal_per_mol": -26.0, "gibbs_energy_of_reaction_kcal_per_mol": -25.6}
{"reaction": "NC(=O)CNS(=O)(=O)c1cccc(F)c1 + nitric acid, O[N+](=O)[O-] -> NC(=O)CNS(=O)(=O)c1cccc(F)c1[N+](=O)[O-] + water, O", "type": "nitration of the aromatic ring with nitric acid", "heat_of_reaction_kcal_per_mol": -19.4, "gibbs_energy_of_reaction_kcal_per_mol": -17.4}
{"reaction": "CS(=O)(=O)C1=CCCC1c1cccs1 + water, O -> CS(=O)(=O)C1C(O)CCC1c1cccs1", "type": "addition of water to the C=C bond", "heat_of_reaction_kcal_per_mol": -11.2, "gibbs_energy_of_reaction_kcal_per_mol": 0.7}
{"reaction": "COC(=O)CC(C)C(C)=O + water, O -> COC(=O)CC(C)C(C)(O)O", "type": "hydration of the carbonyl group", "heat_of_reaction_kcal_per_mol": -4.4, "gibbs_energy_of_reaction_kcal_per_mol": 8.8}
{"reaction": "COC(=O)C1CCCC(S)O1 + chlorine, ClCl -> COC(=O)C1CC(Cl)CC(S)O1 + hydrogen chloride, Cl", "type": "chlorination of a saturated carbon", "heat_of_reaction_kcal_per_mol": -30.0, "gibbs_energy_of_reaction_kcal_per_mol": -29.4}
{"reaction": "CC(=O)CC(CCC=O)S(C)(=O)=O + water, O -> CC(O)(O)CC(CCC=O)S(C)(=O)=O", "type": "hydration of the carbonyl group", "heat_of_reaction_kcal_per_mol": -6.0, "gibbs_energy_of_reaction_kcal_per_mol": 6.8}
{"reaction": "CN(C)C=CCc1ccccc1 + nitric acid, O[N+](=O)[O-] -> CN(C)C=CCc1ccc([N+](=O)[O-])cc1 + water, O", "type": "nitration of the aromatic ring with nitric acid", "heat_of_reaction_kcal_per_mol": -31.6, "gibbs_energy_of_reaction_kcal_per_mol": -30.1}
{"reaction": "CC(C)CCC(C)C + methane, C -> isobutane, CC(C)C + CCC(C)C", "type": "exchange of groups with methane", "heat_of_reaction_kcal_per_mol": 2.3, "gibbs_energy_of_reaction_kcal_per_mol": 0.4}